Bonds broken and formed (computed, gas phase, 298.15 K, bond dissociation enthalpies in kcal/mol, from a machine-learned potential, ±0.4 kcal/mol):

CC(C#N)CS + Br → CC(Br)C#N + CS; broken C-C in CC(C#N)CS 75.0, Br-H in Br 87.2; formed C-Br in CC(Br)C#N 57.9, C-H in CS 94.8; ΔH 162.2 - 152.7 = 9.5 kcal/mol

CC(C)C + BrBr → CC(C)Br + CBr; broken C-C in CC(C)C 88.2, Br-Br in BrBr 46.0; formed C-Br in CC(C)Br 71.2, C-Br in CBr 70.2; ΔH 134.2 - 141.4 = -7.2 kcal/mol

CC(C)C(=O)N=[N+]=[N-] + C → CC + CCC(=O)N=[N+]=[N-]; broken C-C in CC(C)C(=O)N=[N+]=[N-] 81.2, C-H in C 104.7; formed C-C in CC 90.0, C-H in CCC(=O)N=[N+]=[N-] 92.3; ΔH 185.9 - 182.3 = 3.6 kcal/mol